Calculated bond dissociation enthalpies (isolated molecules, 298.15 K, from a machine-learned potential, ±2 kJ/mol)

**C=Cc1ccc2ccc(OC(C)=O)nc2c1**

| bond | radicals formed | bond dissociation enthalpy (kJ/mol) |
| --- | --- | --- |
| C-C | [CH]=C + CC(=O)Oc1ccc2cc[c]cc2n1 | 487.8 |
| C-H | C=Cc1[c]c2nc(OC(C)=O)ccc2cc1 + [H] | 482.9 |
| C-H | C=Cc1ccc2c[c]c(OC(C)=O)nc2c1 + [H] | 478.1 |
| C-H | C=Cc1ccc2[c]cc(OC(C)=O)nc2c1 + [H] | 473.4 |
| C-H | C=Cc1c[c]c2ccc(OC(C)=O)nc2c1 + [H] | 472.5 |
| C-H | C=Cc1[c]cc2ccc(OC(C)=O)nc2c1 + [H] | 470.7 |
| C-H | [CH]=Cc1ccc2ccc(OC(C)=O)nc2c1 + [H] | 463.9 |
| C-H | C=[C]c1ccc2ccc(OC(C)=O)nc2c1 + [H] | 429.9 |
| C-H | [CH2]C(=O)Oc1ccc2ccc(C=C)cc2n1 + [H] | 412.4 |
| C-O | C=Cc1ccc2cc[c]nc2c1 + CC([O])=O | 409.6 |
| C-C | C=Cc1ccc2ccc(O[C]=O)nc2c1 + [CH3] | 384.8 |
| C-O | C=Cc1ccc2ccc([O])nc2c1 + C[C]=O | 335.5 |

**CC(=O)c1cc(CO)[nH]n1**

| bond | radicals formed | bond dissociation enthalpy (kJ/mol) |
| --- | --- | --- |
| C-H | CC(=O)c1[c]c(CO)[nH]n1 + [H] | 510.4 |
| N-H | CC(=O)C1=N[N]C(CO)=C1 + [H] | 452.6 |
| C-C | CC(=O)c1c[c][nH]n1 + [CH2]O | 449.8 |
| O-H | CC(=O)c1cc(C[O])[nH]n1 + [H] | 441.5 |
| C-C | C[C]=O + OCc1c[c]n[nH]1 | 436.5 |
| C-H | [CH2]C(=O)c1cc(CO)[nH]n1 + [H] | 401.4 |
| C-C | [CH3] + O=[C]c1cc(CO)[nH]n1 | 366.5 |
| C-H | CC(=O)c1cc([CH]O)[nH]n1 + [H] | 353.8 |
| C-O | [CH2]c1cc(C(C)=O)n[nH]1 + [OH] | 342.7 |

**CC(=O)N=CF**

| bond | radicals formed | bond dissociation enthalpy (kJ/mol) |
| --- | --- | --- |
| C-F | [CH]=NC(C)=O + [F] | 498.8 |
| C-H | CC(=O)N=[C]F + [H] | 439.9 |
| C-H | [CH2]C(=O)N=CF + [H] | 405.9 |
| C-C | [CH3] + O=[C]N=CF | 363.8 |
| C-N | C[C]=O + [N]=CF | 353.3 |